Geometry, computed (isolated molecules, Å, at the energy minimum)

COCC/N=C\C(C)=O, C6H11NO2:

20
COCC/N=C\C(C)=O C6H11NO2
H 2.6896 0.8612 0.9199
C 1.6797 0.2071 -0.8419
C 1.6793 0.5686 0.6376
H 2.4895 -0.4988 -1.0491
H -0.6209 -2.0509 -1.3771
C 0.3585 -1.7295 -1.0330
H -3.1362 1.0546 0.5231
C -2.4712 0.2509 0.2053
O -0.8576 -0.6650 1.7101
C -0.4346 1.5655 0.9698
H -1.0444 2.4672 1.0250
H -2.9695 -0.7071 0.3185
O 0.4408 -0.3354 -1.2592
N 0.8180 1.7274 0.8332
H 0.4553 -1.9760 0.0266
H -2.2163 0.4267 -0.8400
H 1.3812 -0.2886 1.2392
H 1.8409 1.1076 -1.4328
H 1.1298 -2.2565 -1.6003
C -1.2118 0.2710 1.0250

Rotational constants (GHz): 2.036, 1.531, 1.128

COCC/N=C\CCl, C5H10ClNO:

18
COCC/N=C\CCl C5H10ClNO
H -1.1268 1.3530 1.9569
H -2.1012 0.0496 0.0608
H -0.2973 -2.6172 -1.4498
C -1.0293 -2.1034 -0.8337
H 1.9186 0.1308 0.4982
Cl 3.5482 1.6328 -0.3061
H -1.8398 -1.7332 -1.4679
O -0.3671 -1.0403 -0.1871
H 1.0236 2.5155 -1.2638
H 0.4020 0.5012 1.7345
N -0.2028 1.8419 0.1801
C -0.4893 0.8674 1.2192
C -1.2445 -0.3092 0.6418
C 1.9852 0.7640 -0.3758
H -1.6160 -0.9468 1.4521
H 2.0095 0.1362 -1.2621
H -1.4455 -2.8079 -0.1075
C 0.8727 1.7655 -0.4899

Rotational constants (GHz): 2.943, 0.804, 0.685